Computed geometry (isolated molecules, Å, at the energy minimum)

21
C7H10N2OS
H -2.555 1.636 -0.485
C 1.880 -0.510 -0.166
C 2.857 -1.097 -2.031
H -0.708 0.383 2.576
H -2.459 0.582 2.452
H -1.611 -1.012 0.723
C -2.662 0.569 -0.283
C -1.511 0.755 1.944
C 1.617 -0.709 -1.489
H 3.112 -1.359 -3.042
H -1.385 1.833 1.827
H -0.015 1.370 -0.278
H -2.711 0.044 -1.237
S -0.103 -0.522 -1.780
N 3.176 -0.757 0.060
H -3.610 0.419 0.232
C -0.198 0.303 -0.120
O 0.893 -0.195 0.693
C -1.513 0.067 0.584
N 3.805 -1.121 -1.092
H 3.699 -0.679 0.911

Structure: CC(C)[C@H]1Oc2[nH]ncc2S1

11
C4H2N4O
N 0.884 -1.250 -0.876
N -3.499 0.629 0.134
H 2.910 -0.807 -0.357
C 0.024 0.278 0.219
N -0.311 -0.725 -0.581
H 0.945 -2.048 -1.483
C 1.867 -0.561 -0.259
C -2.395 0.837 0.412
N 1.357 0.420 0.448
C -1.007 1.155 0.801
O -0.775 2.073 1.543

Structure: N#CC(=O)c1nc[nH]n1

21
C7H11ClS2
H 2.546 0.755 0.950
H 1.976 1.831 2.337
H -2.935 1.206 -0.499
H 0.087 0.380 2.752
H -2.385 2.387 -2.707
C -1.705 2.426 -1.860
H 0.050 0.583 -0.934
C 1.095 -3.118 -0.538
H 1.775 -3.484 -1.303
S -1.223 -0.923 0.463
H 0.325 -1.934 1.874
S 1.734 -1.525 -0.006
Cl -2.009 4.015 -1.074
H 1.076 -3.823 0.290
C 1.826 0.949 1.733
C -0.960 0.474 -0.552
C 0.793 0.142 1.965
C 0.449 -1.092 1.190
H 0.099 -3.005 -0.960
H -0.680 2.441 -2.217
C -1.936 1.314 -0.903

Structure: C=C[C@H](SC)S/C=C/CCl

21
C7H11ClS2
H 2.887 -1.537 1.087
H -2.192 -2.516 -2.392
H -1.269 2.532 1.723
C -1.306 -2.233 -1.831
H -0.049 0.560 2.500
C 1.854 -1.252 1.273
Cl 0.022 -3.275 -2.451
C 0.051 0.822 1.445
H 1.262 2.913 0.027
H -0.759 -0.475 -3.029
C -0.955 -0.802 -2.016
S 1.752 0.509 0.928
C 0.333 3.154 0.525
C -0.336 2.256 1.246
S -1.193 -0.267 0.652
H -1.439 -2.487 -0.784
H -0.578 1.117 -1.234
C -0.852 0.090 -1.025
H -0.040 4.162 0.427
H 1.609 -1.456 2.314
H 1.197 -1.815 0.616

Structure: C=C[C@H](SC)S/C=C\CCl

31
C11H14BrClFNO2
F -3.142 1.757 4.301
H 0.022 -1.983 0.244
H 2.532 -2.187 -2.601
C -1.389 1.462 -1.029
C 3.392 -2.045 -1.938
H -0.593 2.176 -1.240
C 3.060 -1.035 -0.857
C -2.724 1.699 3.035
O 3.796 -3.275 -1.373
H 2.105 -1.204 0.963
C -3.634 1.403 2.037
C -0.842 0.073 -1.296
C -3.198 1.345 0.719
H -3.908 1.118 -0.065
H 4.217 -1.677 -2.545
C 0.707 -1.492 -0.449
H -2.207 1.652 -1.720
H -4.665 1.226 2.304
C -1.390 1.941 2.735
C -0.964 1.880 1.416
H 3.951 -0.859 -0.256
H 3.203 -3.420 -0.627
H 0.632 -1.955 -1.434
H -1.585 -0.701 -1.094
C -1.863 1.581 0.394
Br -0.176 2.342 4.111
N 2.035 -1.590 0.033
H 2.749 -0.087 -1.304
H 0.077 2.060 1.187
O 0.306 -0.110 -0.569
Cl -0.503 -0.097 -3.082

Structure: OCCNCO[C@H](Cl)Cc1ccc(F)c(Br)c1

26
C9H13BO3
H -0.567 -0.410 1.039
H 0.150 -0.741 -2.179
C 1.467 -3.756 -0.440
O 0.506 -1.570 -1.844
B 0.616 -1.504 -0.492
H 0.698 -4.036 -1.160
C 0.202 -0.193 0.292
C -0.694 2.346 1.115
H 1.972 -5.761 0.122
H 2.388 -3.571 -0.994
C -1.171 3.609 1.465
H -2.049 5.445 0.789
H 0.736 -5.010 1.140
H -1.139 3.913 2.502
H -0.301 1.693 1.878
C -1.681 4.470 0.507
C 1.663 -4.832 0.598
H -2.113 4.721 -1.585
O -0.292 0.742 -0.669
H 1.060 0.229 0.825
H -1.266 2.480 -2.218
H 2.428 -4.537 1.313
C -1.716 4.062 -0.826
C -1.245 2.811 -1.189
C -0.732 1.950 -0.218
O 1.079 -2.551 0.226

Structure: CCOB(O)COc1ccccc1